# Deprotonation enthalpies (computed, isolated molecules, 298.15 K, machine-learned potential, ±0.02 eV)

## COC(=O)N1CCC(C(N)=O)CC1

ion formed	atom	deprotonation enthalpy (eV)
COC(=O)N1CCC(C([NH-])=O)CC1	N	15.367
COC(=O)N1CC[C-](C(N)=O)CC1	C	15.958

## COC(=O)N1CCC(C=O)CC1

ion formed	atom	deprotonation enthalpy (eV)
COC(=O)N1CC[C-](C=O)CC1	C	15.462